Reaction energies (calculated, gas phase, 298.15 K, machine-learned potential, ±0.02 eV)

| reaction | type | reaction enthalpy (eV) | Gibbs energy of reaction (eV) |
| --- | --- | --- | --- |
| C=CC(C)(N)O + hydrogen chloride (Cl) = CC(N)(O)CCCl | addition of hydrogen chloride to the C=C bond | -0.663 | -0.220 |
| C=CC(C)(N)O + hydrogen chloride (Cl) = CC(Cl)C(C)(N)O | addition of hydrogen chloride to the C=C bond | -0.832 | -0.350 |
| C=CCC(N)(O)Br + water (O) = NC(O)(Br)CCCO | addition of water to the C=C bond | -0.555 | -0.026 |
| C=CCC(N)(O)Br + ammonia (N) = C=CCC(N)(N)O + hydrogen bromide (Br) | exchange of bromine for amino | 0.021 | 0.054 |